**Calculated isomers (gas phase, 298.15 K)**

C8H8ClN (±0.2 kcal/mol)

isomer               ΔH relative to the lowest isomer listed (kcal/mol)
N#CC/C=C/C=C/C=C\Cl  0.0
N#CC/C=C/C=C/C=C/Cl  0.3
N#CC/C=C/C=C\C=C/Cl  1.2
N#CC/C=C/C=C\C=C\Cl  1.8

C7H6N4O (±0.2 kcal/mol)

isomer               ΔH relative to the lowest isomer listed (kcal/mol)
O/N=C\n1cnc2cccnc21  0.0
O/N=C/n1cnc2cccnc21  0.8

C10H8F2N4O (±0.7 kcal/mol)

isomer                        ΔH relative to the lowest isomer listed (kcal/mol)
CC(=O)Nc1nc(C(F)F)cc2nnccc12  0.0
FC(F)c1ccnc(OCc2cncnc2)n1     1.1

C15H16N2O5S (±0.3 kcal/mol)

isomer                                          ΔH relative to the lowest isomer listed (kcal/mol)
CS[C@@H]1CC[C@H](Oc2cccc(OC(=O)c3ncno3)c2)CO1   0.0
CS[C@@H]1CC[C@@H](Oc2cccc(OC(=O)c3ncno3)c2)CO1  0.7